# Computed conformers (isolated molecules, atoms numbered as in the SMILES, hydrogens last, from a machine-learned potential, ±0.004 eV)

## C=C/C=C(/C(=O)C(C)=O)C(F)(F)F

conformer: shape, energy above the lowest (eV)
1: C1-C2-C3-C4 -179°; C3-C4-C5-O6 28°; C4-C5-C7-C8 -147°; C3-C4-C10-F11 75°, 0.000
2: C1-C2-C3-C4 -179°; C3-C4-C5-O6 -156°; C4-C5-C7-C8 -158°; C3-C4-C10-F11 100°, 0.027

## C=C/C=C(\C(=O)C(C)=O)C(F)(F)F

1: C1-C2-C3-C4 -180°; C3-C4-C5-O6 -29°; C4-C5-C7-C8 144°; C3-C4-C10-F11 35°, 0.000
2: C1-C2-C3-C4 179°; C3-C4-C5-O6 -138°; C4-C5-C7-C8 -164°; C3-C4-C10-F11 103°, 0.055

## CCC[C@@H](C#N)c1ccco1

1: C1-C2-C3-C4 180°; C2-C3-C4-C5 -62°; C3-C4-C7-C8 -120°, 0.000
2: C1-C2-C3-C4 -180°; C2-C3-C4-C5 63°; C3-C4-C7-C8 -115°, 0.008
3: C1-C2-C3-C4 -62°; C2-C3-C4-C5 -180°; C3-C4-C7-C8 123°, 0.049
4: C1-C2-C3-C4 60°; C2-C3-C4-C5 55°; C3-C4-C7-C8 118°, 0.055

## CCC[C@@H](O)SC

1: C1-C2-C3-C4 180°; C2-C3-C4-O5 60°; C3-C4-O5-H16 68°; C3-C4-S6-C7 173°, 0.000
2: C1-C2-C3-C4 -176°; C2-C3-C4-O5 176°; C3-C4-O5-H16 174°; C3-C4-S6-C7 -55°, 0.002
3: C1-C2-C3-C4 -174°; C2-C3-C4-O5 170°; C3-C4-O5-H16 66°; C3-C4-S6-C7 174°, 0.006
4: C1-C2-C3-C4 179°; C2-C3-C4-O5 63°; C3-C4-O5-H16 176°; C3-C4-S6-C7 -58°, 0.010
5: C1-C2-C3-C4 64°; C2-C3-C4-O5 56°; C3-C4-O5-H16 66°; C3-C4-S6-C7 173°, 0.011

## C#CCC[C@@](N)(O)C(=O)O

1: C2-C3-C4-C5 177°; C3-C4-C5-N6 179°; C4-C5-N6-H16 163°; C4-C5-O7-H18 102°; C4-C5-C8-O9 -95°; hydrogen bond O7-H···O9 2.09 Å; hydrogen bond O10-H···N6 2.03 Å, 0.000
2: C2-C3-C4-C5 -74°; C3-C4-C5-N6 59°; C4-C5-N6-H16 148°; C4-C5-O7-H18 89°; C4-C5-C8-O9 -79°; hydrogen bond O7-H···O9 2.19 Å; hydrogen bond O10-H···N6 1.94 Å, 0.029
3: C2-C3-C4-C5 63°; C3-C4-C5-N6 170°; C4-C5-N6-H16 43°; C4-C5-O7-H18 73°; C4-C5-C8-O9 -87°; hydrogen bond O10-H···N6 1.98 Å, 0.059
4: C2-C3-C4-C5 -76°; C3-C4-C5-N6 58°; C4-C5-N6-H16 -97°; C4-C5-O7-H18 -145°; C4-C5-C8-O9 84°; hydrogen bond O10-H···O7 1.92 Å, 0.063
5: C2-C3-C4-C5 179°; C3-C4-C5-N6 178°; C4-C5-N6-H16 54°; C4-C5-O7-H18 147°; C4-C5-C8-O9 -142°; hydrogen bond O7-H···O9 2.10 Å, 0.067

## CC(=O)OCOC(=O)/C=C/CCl

1: C1-C2-O4-C5 -178°; C2-O4-C5-O6 82°; O4-C5-O6-C7 83°; C5-O6-C7-O8 3°; O6-C7-C9-C10 -180°, 0.000
2: C1-C2-O4-C5 179°; C2-O4-C5-O6 -79°; O4-C5-O6-C7 -83°; C5-O6-C7-O8 -3°; O6-C7-C9-C10 -5°, 0.004
3: C1-C2-O4-C5 -179°; C2-O4-C5-O6 82°; O4-C5-O6-C7 -179°; C5-O6-C7-O8 -2°; O6-C7-C9-C10 -179°, 0.027
4: C1-C2-O4-C5 177°; C2-O4-C5-O6 -173°; O4-C5-O6-C7 81°; C5-O6-C7-O8 2°; O6-C7-C9-C10 180°, 0.031
5: C1-C2-O4-C5 180°; C2-O4-C5-O6 -81°; O4-C5-O6-C7 -178°; C5-O6-C7-O8 3°; O6-C7-C9-C10 5°, 0.057